Calculated reaction enthalpies from bond strengths (isolated molecules, 298.15 K, bond dissociation enthalpies in kcal/mol, machine-learned potential, ±0.5 kcal/mol)

COC(CN(C)C)=NO + S → CN(C)CS + COC=NO: ΔH 6.0 kcal/mol
  broken: C-C in COC(CN(C)C)=NO 92.5, S-H in S 90.9
  formed: C-S in CN(C)CS 68.6, C-H in COC=NO 108.8